Conformers of C=C/C=C(/Cc1ccccc1)C(=O)C1CC1, computed (isolated molecules, atoms numbered as in the SMILES, hydrogens last, ±0.4 kJ/mol)

conformer  shape                                                                                            relative energy (kJ/mol)
1          C1-C2-C3-C4 179°; C3-C4-C5-C6 117°; C4-C5-C6-C7 -82°; C3-C4-C12-O13 134°; C4-C12-C14-C15 -147°   0.00
2          C1-C2-C3-C4 179°; C3-C4-C5-C6 -131°; C4-C5-C6-C7 -140°; C3-C4-C12-O13 34°; C4-C12-C14-C15 -132°  1.43
3          C1-C2-C3-C4 177°; C3-C4-C5-C6 2°; C4-C5-C6-C7 88°; C3-C4-C12-O13 138°; C4-C12-C14-C15 -150°      2.55
4          C1-C2-C3-C4 -180°; C3-C4-C5-C6 16°; C4-C5-C6-C7 82°; C3-C4-C12-O13 -30°; C4-C12-C14-C15 -151°    6.88